# Geometry of N#CCC(O)(O)CCO, C5H9NO3 (computed, gas phase, Å, at the energy minimum)

18
N#CCC(O)(O)CCO
O -0.66 -0.44 -1.40
H -1.78 0.06 2.21
H -0.74 1.39 0.47
H -2.09 -0.67 0.61
H 2.19 1.01 -0.42
H 1.85 0.30 -1.99
C 0.79 2.06 -1.56
C 1.40 0.80 -1.13
C -1.32 -0.45 1.35
H -1.36 -2.28 2.06
N 0.31 3.06 -1.88
H 0.64 -1.80 0.45
H 0.51 0.65 1.48
C 0.38 -0.16 -0.50
O -0.69 -1.66 1.79
H -0.30 -1.01 -2.08
C -0.27 0.44 0.74
O 1.13 -1.31 -0.22

Rotational constants (GHz): 3.066, 1.015, 0.908